# Calculated bonds broken and formed (isolated molecules, 298.15 K, bond dissociation enthalpies in kcal/mol, from a machine-learned potential, ±0.5 kcal/mol)

COC(=O)c1cc([N+](=O)[O-])no1 + hydrogen, [H][H] -> COC(=O)c1ccno1 + O=[NH+][O-]; broken C-N in COC(=O)c1cc([N+](=O)[O-])no1 68.2, H-H in hydrogen, [H][H] 104.1; formed C-H in COC(=O)c1ccno1 117.6, N-H in O=[NH+][O-] 70.4; ΔH 172.3 - 188.0 = -15.7 kcal/mol

CC(=O)OC1CCCC1O + methane, C -> COC1CCCC1OC(C)=O + hydrogen, [H][H]; broken O-H in CC(=O)OC1CCCC1O 107.8, C-H in methane, C 104.7; formed O-C in COC1CCCC1OC(C)=O 83.6, H-H in hydrogen, [H][H] 104.1; ΔH 212.5 - 187.7 = 24.8 kcal/mol